Geometry and vibrations (calculated, gas phase, Å, at the energy minimum):

CS[C@]1(C)CCCC[C@@H](Cl)[C@H](Br)C1, C10H18BrClS

Vibrational wavenumbers, cm⁻¹: 41, 63, 83, 99, 128, 172, 183, 192, 207, 234, 265, 267, 291, 306, 320, 359, 384, 398, 421, 449, 473, 565, 652, 709, 740, 768, 777, 792, 826, 871, 910, 938, 972, 973, 986, 1010, 1034, 1038, 1070, 1105, 1115, 1139, 1157, 1188, 1198, 1212, 1241, 1255, 1290, 1309, 1319, 1335, 1354, 1361, 1373, 1387, 1391, 1403, 1414, 1417, 1474, 1478, 1489, 1491, 1493, 1498, 1509, 1510, 1518, 3023, 3035, 3038, 3048, 3049, 3054, 3068, 3075, 3082, 3089, 3093, 3099, 3109, 3117, 3124, 3137, 3143, 3163
Zero-point energy: 167.2 kcal/mol
Entropy at 298.15 K (vibrations below 60 cm^-1 counted as 60): 514.6 J/(mol K)
Rotational constants (GHz): 0.579, 0.348, 0.243

31
C10H18BrClS
Br 3.0345 1.6037 0.8200
C -0.9881 -1.3916 1.1812
H -1.5168 -2.3297 1.3530
H 1.0713 -0.3911 -3.9669
H -0.1518 1.7085 -0.4258
C 0.4969 0.4990 -3.7247
C -1.4392 -0.4106 2.2620
H 1.5323 -0.3030 1.0758
H -2.5314 -0.4086 2.2893
H 1.3283 1.2186 -1.1994
H 0.0532 0.8880 -4.6386
H -1.4325 1.4474 1.1684
C 0.9498 -1.4501 -1.3156
C -0.0879 -0.3612 -1.0596
C -1.2729 -0.9294 -0.2568
S -0.8905 0.1245 -2.6394
H 1.7929 -1.0648 -1.8877
H -1.1041 -0.7694 3.2356
H -1.6459 -1.7751 -0.8368
C 0.4981 1.3203 2.0513
C -0.9997 1.0357 2.0821
H 0.6398 2.3997 2.0395
C 0.5778 0.9003 -0.4795
H 0.0661 -1.6343 1.3110
Cl 1.2409 0.7684 3.5904
H 0.5001 -2.2739 -1.8684
H -2.0823 -0.1930 -0.2488
H 1.3480 -1.8488 -0.3819
C 1.2742 0.7297 0.8770
H 1.1483 1.2644 -3.3088
H -1.4094 1.6264 2.9023

CS[C@]1(C)CCCO[C@H](CO)C1, C9H18O2S

Vibrational wavenumbers, cm⁻¹: 71, 88, 100, 124, 153, 183, 207, 228, 234, 256, 280, 308, 312, 354, 390, 403, 428, 452, 477, 556, 604, 702, 746, 783, 826, 854, 882, 914, 956, 968, 973, 987, 1012, 1056, 1068, 1089, 1104, 1118, 1130, 1170, 1179, 1199, 1230, 1270, 1276, 1284, 1303, 1337, 1359, 1362, 1376, 1390, 1397, 1408, 1414, 1422, 1441, 1466, 1475, 1488, 1493, 1496, 1500, 1507, 1514, 1520, 3002, 3007, 3024, 3034, 3035, 3039, 3046, 3052, 3081, 3085, 3089, 3103, 3108, 3111, 3120, 3135, 3142, 3806
Zero-point energy: 166.8 kcal/mol
Entropy at 298.15 K (vibrations below 60 cm^-1 counted as 60): 474.4 J/(mol K)
Rotational constants (GHz): 1.250, 0.515, 0.462

30
C9H18O2S
C 2.4981 -1.2406 -1.9247
H 2.7952 -1.1473 -0.8821
H 3.1405 -1.9783 -2.4004
C -0.2815 2.2107 0.5939
S 0.8212 -1.8764 -2.0839
H -0.0323 0.7591 -2.5237
C 0.1674 -1.0318 0.4447
H -0.1575 1.2511 3.5648
H 2.6215 -0.2878 -2.4329
H -1.1033 2.6571 1.1644
H 1.1525 0.9626 -1.2431
H 0.4919 2.9670 0.4670
H -1.8070 1.3688 -0.6864
H 1.2493 -1.0423 0.5909
C 0.1096 0.7096 -1.4425
H -1.7132 -2.2297 -1.2519
C -0.3830 -0.0313 1.4510
C -1.6012 -1.1478 -1.3299
H -1.8853 -0.8441 -2.3369
H 0.8767 -0.7773 3.0082
C -0.1807 -0.5264 2.8701
O 0.3411 1.1923 1.3604
H -1.4511 0.1612 1.3046
C -0.7891 1.7489 -0.7680
H -2.2956 -0.6944 -0.6233
O -0.6004 0.4346 3.8140
H -0.8532 2.6339 -1.4040
C -0.1583 -0.7440 -1.0241
H -0.1995 -2.0335 0.6830
H -0.7725 -1.4241 3.0409

CS[C@]1(C)CNc2c(C(F)F)c(O)c(F)c(C(C)=O)c21, C13H14F3NO2S

Vibrational wavenumbers, cm⁻¹: 38, 41, 56, 59, 70, 108, 121, 127, 139, 149, 169, 183, 198, 224, 229, 252, 262, 266, 282, 318, 334, 347, 356, 421, 423, 446, 470, 484, 512, 533, 543, 566, 583, 606, 678, 689, 708, 738, 754, 776, 795, 885, 916, 946, 974, 979, 987, 1002, 1026, 1052, 1068, 1069, 1118, 1136, 1141, 1174, 1183, 1232, 1242, 1256, 1310, 1335, 1359, 1360, 1380, 1386, 1398, 1418, 1432, 1454, 1470, 1472, 1476, 1486, 1492, 1494, 1503, 1524, 1545, 1651, 1683, 1767, 3006, 3044, 3044, 3045, 3101, 3120, 3123, 3132, 3148, 3149, 3158, 3162, 3614, 3811
Zero-point energy: 160.8 kcal/mol
Entropy at 298.15 K (vibrations below 60 cm^-1 counted as 60): 614.1 J/(mol K)
Rotational constants (GHz): 0.407, 0.293, 0.208

34
C13H14F3NO2S
C -0.9509 -1.9322 1.3830
H -2.4481 3.3258 1.7375
C 2.1512 0.1576 -1.3768
H -3.0305 1.6375 1.6732
C 0.4060 0.2098 0.2230
C -0.7790 0.7188 -2.6045
F -2.1108 -0.4377 2.7515
H -0.1113 0.0908 -3.1880
C -1.1979 -0.6193 1.7618
S 0.1117 2.0593 -1.7952
H -2.3622 2.3864 0.2236
O -0.1030 2.5335 2.2696
H 2.7210 2.6741 -0.6555
H -2.1775 -2.6019 2.6603
O -1.5981 -2.9629 1.9821
H -0.2229 -4.3371 0.5752
F -0.3065 -3.7876 -1.3359
H 3.1090 0.1329 -0.8467
H 2.0389 -1.9627 -1.4097
C 2.0340 2.2212 0.0597
C -0.5459 0.4686 1.2055
H -1.3102 0.1090 -1.8755
H 1.4091 3.0008 0.4845
C -2.2825 2.3414 1.3104
H -1.5003 1.1939 -3.2655
C -0.0343 -2.1927 0.3675
C 1.2124 1.1481 -0.6477
F 1.5476 -3.8320 -0.1921
C 0.2032 -3.5909 -0.0880
C 0.6211 -1.1029 -0.2110
N 1.4762 -1.1355 -1.2977
H 2.3261 0.4545 -2.4093
C -0.9052 1.8607 1.6643
H 2.6098 1.7705 0.8666